**Enthalpies of homolysis, computed (gas phase, 298.15 K, some bonds left out, from a machine-learned potential, ±0.6 kcal/mol)**

**CS(=O)C(=O)CCC(=O)B(O)O**

bond: radicals formed | enthalpy of homolysis (kcal/mol)
- B-O: CS(=O)C(=O)CCC(=O)[B]O + hydroxyl radical ([OH]) | 151.0
- O-H: CS(=O)C(=O)CCC(=O)B([O])O + hydrogen atom ([H]) | 109.7
- C-H: [CH2]S(=O)C(=O)CCC(=O)B(O)O + hydrogen atom ([H]) | 101.9
- C-B: CS(=O)C(=O)CC[C]=O + O[B]O | 94.0
- C-H: CS(=O)C(=O)[CH]CC(=O)B(O)O + hydrogen atom ([H]) | 92.2
- C-H: CS(=O)C(=O)C[CH]C(=O)B(O)O + hydrogen atom ([H]) | 91.5
- C-C: [CH2]CC(=O)S(C)=O + O=[C]B(O)O | 82.2
- C-C: [CH2]C(=O)S(C)=O + [CH2]C(=O)B(O)O | 77.9
- C-S: methyl radical ([CH3]) + O=[S]C(=O)CCC(=O)B(O)O | 55.6
- C-S: C[S]=O + O=[C]CCC(=O)B(O)O | 47.0

**CS(=O)C(=O)CCC(=O)C1CO1**

- C-H: CS(=O)C(=O)CCC(=O)C1[CH]O1 + hydrogen atom ([H]) | 104.5
- C-H: [CH2]S(=O)C(=O)CCC(=O)C1CO1 + hydrogen atom ([H]) | 101.9
- C-H: CS(=O)C(=O)CCC(=O)[C]1CO1 + hydrogen atom ([H]) | 98.4
- C-H: CS(=O)C(=O)[CH]CC(=O)C1CO1 + hydrogen atom ([H]) | 93.8
- C-H: CS(=O)C(=O)C[CH]C(=O)C1CO1 + hydrogen atom ([H]) | 91.2
- C-C: CS(=O)C(=O)CC[C]=O + [CH]1CO1 | 91.2
- C-C: [CH2]CC(=O)S(C)=O + O=[C]C1CO1 | 88.8
- C-C: [CH2]C(=O)S(C)=O + [CH2]C(=O)C1CO1 | 80.1
- C-S: methyl radical ([CH3]) + O=[S]C(=O)CCC(=O)C1CO1 | 53.5
- C-S: C[S]=O + O=[C]CCC(=O)C1CO1 | 46.9

**CS(=O)C(=O)CCC(=O)Oc1ccccc1**

- C-H: CS(=O)C(=O)CCC(=O)Oc1[c]cccc1 + hydrogen atom ([H]) | 114.0
- C-H: CS(=O)C(=O)CCC(=O)Oc1cc[c]cc1 + hydrogen atom ([H]) | 113.4
- C-H: CS(=O)C(=O)CCC(=O)Oc1c[c]ccc1 + hydrogen atom ([H]) | 113.0
- C-O: CS(=O)C(=O)CCC([O])=O + phenyl radical ([c]1ccccc1) | 102.5
- C-H: [CH2]S(=O)C(=O)CCC(=O)Oc1ccccc1 + hydrogen atom ([H]) | 101.3
- C-H: CS(=O)C(=O)C[CH]C(=O)Oc1ccccc1 + hydrogen atom ([H]) | 94.7
- C-H: CS(=O)C(=O)[CH]CC(=O)Oc1ccccc1 + hydrogen atom ([H]) | 94.3
- C-C: [CH2]C(=O)S(C)=O + [CH2]C(=O)Oc1ccccc1 | 82.2
- C-O: CS(=O)C(=O)CC[C]=O + phenoxy radical ([O]c1ccccc1) | 78.1
- C-S: methyl radical ([CH3]) + O=[S]C(=O)CCC(=O)Oc1ccccc1 | 53.8
- C-S: C[S]=O + O=[C]CCC(=O)Oc1ccccc1 | 47.2

**CS(=O)C(=O)CCC(=O)[Si](C)(C)C**

- C-H: [CH2]S(=O)C(=O)CCC(=O)[Si](C)(C)C + hydrogen atom ([H]) | 101.3
- C-H: [CH2][Si](C)(C)C(=O)CCC(=O)S(C)=O + hydrogen atom ([H]) | 101.0
- C-H: CS(=O)C(=O)[CH]CC(=O)[Si](C)(C)C + hydrogen atom ([H]) | 93.5
- C-H: CS(=O)C(=O)C[CH]C(=O)[Si](C)(C)C + hydrogen atom ([H]) | 90.7
- C-Si: C[Si](C)C(=O)CCC(=O)S(C)=O + methyl radical ([CH3]) | 90.6
- C-C: [CH2]C(=O)S(C)=O + [CH2]C(=O)[Si](C)(C)C | 79.7
- C-Si: CS(=O)C(=O)CC[C]=O + C[Si](C)C | 79.0
- C-C: [CH2]CC(=O)S(C)=O + C[Si](C)(C)[C]=O | 77.7
- C-S: methyl radical ([CH3]) + C[Si](C)(C)C(=O)CCC(=O)[S]=O | 54.1
- C-S: C[S]=O + C[Si](C)(C)C(=O)CC[C]=O | 48.0

**CS(=O)C(=O)CCC(=O)c1ccc(N)cc1**

- C-H: CS(=O)C(=O)CCC(=O)c1c[c]c(N)cc1 + hydrogen atom ([H]) | 113.4
- C-H: CS(=O)C(=O)CCC(=O)c1[c]cc(N)cc1 + hydrogen atom ([H]) | 111.7
- C-N: CS(=O)C(=O)CCC(=O)c1cc[c]cc1 + amino radical ([NH2]) | 106.3
- C-C: CS(=O)C(=O)CC[C]=O + Nc1cc[c]cc1 | 103.2
- C-H: [CH2]S(=O)C(=O)CCC(=O)c1ccc(N)cc1 + hydrogen atom ([H]) | 101.4
- C-H: CS(=O)C(=O)C[CH]C(=O)c1ccc(N)cc1 + hydrogen atom ([H]) | 94.3
- C-H: CS(=O)C(=O)[CH]CC(=O)c1ccc(N)cc1 + hydrogen atom ([H]) | 93.0
- N-H: CS(=O)C(=O)CCC(=O)c1ccc([NH])cc1 + hydrogen atom ([H]) | 92.9
- C-C: [CH2]CC(=O)S(C)=O + Nc1ccc([C]=O)cc1 | 86.6
- C-C: [CH2]C(=O)S(C)=O + [CH2]C(=O)c1ccc(N)cc1 | 81.4
- C-S: methyl radical ([CH3]) + Nc1ccc(C(=O)CCC(=O)[S]=O)cc1 | 53.8
- C-S: C[S]=O + Nc1ccc(C(=O)CC[C]=O)cc1 | 47.7

**CS(=O)C(=O)CCC=O**

- C-H: [CH2]S(=O)C(=O)CCC=O + hydrogen atom ([H]) | 101.3
- C-H: CS(=O)C(=O)[CH]CC=O + hydrogen atom ([H]) | 93.9
- C-H: CS(=O)C(=O)C[CH]C=O + hydrogen atom ([H]) | 93.0
- C-H: CS(=O)C(=O)CC[C]=O + hydrogen atom ([H]) | 90.8
- C-C: [CH2]CC(=O)S(C)=O + formyl radical ([CH]=O) | 85.6
- C-C: [CH2]C(=O)S(C)=O + [CH2]C=O | 78.7
- C-S: methyl radical ([CH3]) + O=CCCC(=O)[S]=O | 53.8
- C-S: C[S]=O + O=[C]CCC=O | 47.2